Calculated enthalpies of homolysis of NC(=O)N1CCOC(C(F)(F)F)C1 (isolated molecules, 298.15 K, ±0.02 eV)

{"bond": "C-F", "radicals_formed": "NC(=O)N1CCOC([C](F)F)C1 + fluorine atom, [F]", "enthalpy_of_homolysis_ev": 5.516}
{"bond": "N-H", "radicals_formed": "[NH]C(=O)N1CCOC(C(F)(F)F)C1 + hydrogen atom, [H]", "enthalpy_of_homolysis_ev": 4.647}
{"bond": "C-H", "radicals_formed": "NC(=O)N1C[CH]OC(C(F)(F)F)C1 + hydrogen atom, [H]", "enthalpy_of_homolysis_ev": 4.243}
{"bond": "C-H", "radicals_formed": "NC(=O)N1CCO[C](C(F)(F)F)C1 + hydrogen atom, [H]", "enthalpy_of_homolysis_ev": 4.185}
{"bond": "C-N", "radicals_formed": "amino radical, [NH2] + O=[C]N1CCOC(C(F)(F)F)C1", "enthalpy_of_homolysis_ev": 4.142}
{"bond": "C-C", "radicals_formed": "NC(=O)N1C[CH]OCC1 + F[C](F)F", "enthalpy_of_homolysis_ev": 4.131}
{"bond": "C-H", "radicals_formed": "NC(=O)N1[CH]COC(C(F)(F)F)C1 + hydrogen atom, [H]", "enthalpy_of_homolysis_ev": 4.078}
{"bond": "C-H", "radicals_formed": "NC(=O)N1[CH]C(C(F)(F)F)OCC1 + hydrogen atom, [H]", "enthalpy_of_homolysis_ev": 4.030}
{"bond": "C-N", "radicals_formed": "N[C]=O + FC(F)(F)C1C[N]CCO1", "enthalpy_of_homolysis_ev": 3.848}